# Bond strengths (computed, gas phase, 298.15 K, ±0.5 kcal/mol)

## CC(=O)OCCCCC(F)(F)F

bond: radicals formed | bond dissociation enthalpy (kcal/mol)
- C-O: CC([O])=O + [CH2]CCCC(F)(F)F | 89.0
- C-C: [CH2]OC(C)=O + [CH2]CCC(F)(F)F | 89.5
- C-C: [CH2]COC(C)=O + [CH2]CC(F)(F)F | 91.1
- C-C: [CH2]CCOC(C)=O + [CH2]C(F)(F)F | 93.1
- C-C: [CH3] (methyl radical) + O=[C]OCCCCC(F)(F)F | 94.5
- C-H: CC(=O)O[CH]CCCC(F)(F)F + [H] (hydrogen atom) | 98.0
- C-H: [CH2]C(=O)OCCCCC(F)(F)F + [H] (hydrogen atom) | 98.5
- C-O: C[C]=O (acetyl radical) + [O]CCCCC(F)(F)F | 99.9
- C-H: CC(=O)OCC[CH]CC(F)(F)F + [H] (hydrogen atom) | 100.1
- C-H: CC(=O)OC[CH]CCC(F)(F)F + [H] (hydrogen atom) | 100.1
- C-C: [CH2]CCCOC(C)=O + F[C](F)F | 101.6
- C-H: CC(=O)OCCC[CH]C(F)(F)F + [H] (hydrogen atom) | 101.8
- C-F: CC(=O)OCCCC[C](F)F + [F] (fluorine atom) | 128.0

## CC(=O)OCCCCC=[N+]=[N-]

- C-C: [CH2]CCOC(C)=O + [CH2]C=[N+]=[N-] | 71.8
- C-H: CC(=O)OCCC[CH]C=[N+]=[N-] + [H] (hydrogen atom) | 74.2
- C-C: [CH2]CCCOC(C)=O + [CH]=[N+]=[N-] | 86.5
- C-O: CC([O])=O + [CH2]CCCC=[N+]=[N-] | 89.5
- C-C: [CH2]OC(C)=O + [CH2]CCC=[N+]=[N-] | 89.9
- C-C: [CH2]COC(C)=O + [CH2]CC=[N+]=[N-] | 91.3
- C-C: [CH3] (methyl radical) + [N-]=[N+]=CCCCCO[C]=O | 94.9
- C-H: CC(=O)OCCCC[C]=[N+]=[N-] + [H] (hydrogen atom) | 95.4
- C-H: CC(=O)O[CH]CCCC=[N+]=[N-] + [H] (hydrogen atom) | 98.3
- C-H: [CH2]C(=O)OCCCCC=[N+]=[N-] + [H] (hydrogen atom) | 98.9
- C-H: CC(=O)OCC[CH]CC=[N+]=[N-] + [H] (hydrogen atom) | 99.1
- C-H: CC(=O)OC[CH]CCC=[N+]=[N-] + [H] (hydrogen atom) | 99.2
- C-O: C[C]=O (acetyl radical) + [N-]=[N+]=CCCCC[O] | 100.2

## CC(=O)OCCCCCN

- C-C: [CH2]CCCOC(C)=O + [CH2]N | 81.7
- C-N: [CH2]CCCCOC(C)=O + [NH2] (amino radical) | 85.3
- C-C: [CH2]CCOC(C)=O + [CH2]CN | 89.2
- C-O: CC([O])=O + [CH2]CCCCN | 89.2
- C-C: [CH2]OC(C)=O + [CH2]CCCN | 89.4
- C-C: [CH2]COC(C)=O + [CH2]CCN | 89.9
- C-H: CC(=O)OCCCC[CH]N + [H] (hydrogen atom) | 92.0
- C-C: [CH3] (methyl radical) + NCCCCCO[C]=O | 94.0
- C-H: CC(=O)O[CH]CCCCN + [H] (hydrogen atom) | 98.2
- C-H: CC(=O)OCC[CH]CCN + [H] (hydrogen atom) | 98.3
- C-H: [CH2]C(=O)OCCCCCN + [H] (hydrogen atom) | 98.7
- C-H: CC(=O)OC[CH]CCCN + [H] (hydrogen atom) | 99.0
- C-H: CC(=O)OCCC[CH]CN + [H] (hydrogen atom) | 99.2
- N-H: CC(=O)OCCCCC[NH] + [H] (hydrogen atom) | 99.3
- C-O: C[C]=O (acetyl radical) + NCCCCC[O] | 99.7

## CC(=O)OCCCCCc1ccccc1

- C-C: [CH2]CCCOC(C)=O + [CH2]c1ccccc1 (benzyl radical) | 78.7
- C-H: CC(=O)OCCCC[CH]c1ccccc1 + [H] (hydrogen atom) | 89.6
- C-O: CC([O])=O + [CH2]CCCCc1ccccc1 | 90.7
- C-C: [CH2]OC(C)=O + [CH2]CCCc1ccccc1 | 90.7
- C-C: [CH2]CCOC(C)=O + [CH2]Cc1ccccc1 | 91.3
- C-C: [CH2]COC(C)=O + [CH2]CCc1ccccc1 | 91.7
- C-C: [CH3] (methyl radical) + O=[C]OCCCCCc1ccccc1 | 95.0
- C-H: CC(=O)OCCC[CH]Cc1ccccc1 + [H] (hydrogen atom) | 98.8
- C-H: [CH2]C(=O)OCCCCCc1ccccc1 + [H] (hydrogen atom) | 98.9
- C-H: CC(=O)OCC[CH]CCc1ccccc1 + [H] (hydrogen atom) | 99.1
- C-H: CC(=O)OC[CH]CCCc1ccccc1 + [H] (hydrogen atom) | 99.1
- C-H: CC(=O)O[CH]CCCCc1ccccc1 + [H] (hydrogen atom) | 99.4
- C-O: C[C]=O (acetyl radical) + [O]CCCCCc1ccccc1 | 101.4
- C-C: [CH2]CCCCOC(C)=O + [c]1ccccc1 (phenyl radical) | 104.3
- C-H: CC(=O)OCCCCCc1[c]cccc1 + [H] (hydrogen atom) | 112.3
- C-H: CC(=O)OCCCCCc1c[c]ccc1 + [H] (hydrogen atom) | 112.4
- C-H: CC(=O)OCCCCCc1cc[c]cc1 + [H] (hydrogen atom) | 112.8

## CC(=O)OCCCCN[N+](=O)[O-]

- N-N: CC(=O)OCCCC[NH] + O=[N+][O-] | 51.6
- C-C: [CH2]CCOC(C)=O + [CH2]N[N+](=O)[O-] | 85.6
- C-C: [CH2]OC(C)=O + [CH2]CCN[N+](=O)[O-] | 90.3
- C-O: CC([O])=O + [CH2]CCCN[N+](=O)[O-] | 90.7
- C-H: CC(=O)OCCC[CH]N[N+](=O)[O-] + [H] (hydrogen atom) | 91.0
- C-C: [CH2]COC(C)=O + [CH2]CN[N+](=O)[O-] | 92.5
- C-N: [CH2]CCCOC(C)=O + [NH][N+](=O)[O-] | 92.6
- C-C: [CH3] (methyl radical) + O=[C]OCCCCN[N+](=O)[O-] | 95.0
- C-H: CC(=O)O[CH]CCCN[N+](=O)[O-] + [H] (hydrogen atom) | 96.7
- C-H: [CH2]C(=O)OCCCCN[N+](=O)[O-] + [H] (hydrogen atom) | 97.5
- C-H: CC(=O)OCC[CH]CN[N+](=O)[O-] + [H] (hydrogen atom) | 98.5
- C-H: CC(=O)OC[CH]CCN[N+](=O)[O-] + [H] (hydrogen atom) | 99.3
- C-O: C[C]=O (acetyl radical) + [O]CCCCN[N+](=O)[O-] | 99.7
- N-H: CC(=O)OCCCC[N][N+](=O)[O-] + [H] (hydrogen atom) | 101.0

## CC(=O)OCCCCOC(C)=O

- C-O: CC([O])=O + [CH2]CCCOC(C)=O | 89.4
- C-C: [CH2]OC(C)=O + [CH2]CCOC(C)=O | 89.8
- C-C: [CH2]COC(C)=O + [CH2]COC(C)=O | 91.6
- C-C: [CH3] (methyl radical) + CC(=O)OCCCCO[C]=O | 94.0
- C-H: [CH2]C(=O)OCCCCOC(C)=O + [H] (hydrogen atom) | 98.2
- C-H: CC(=O)OC[CH]CCOC(C)=O + [H] (hydrogen atom) | 98.4
- C-H: CC(=O)O[CH]CCCOC(C)=O + [H] (hydrogen atom) | 98.4
- C-O: C[C]=O (acetyl radical) + CC(=O)OCCCC[O] | 99.5